# Isomers (calculated, gas phase, 298.15 K, ±0.7 kcal/mol)

## C12H11F3S

{"isomer": "C=CCS/C=C/c1ccc(C(F)(F)F)cc1", "delta_h_relative_to_the_lowest_isomer_listed_kcal_per_mol": 19.4}
{"isomer": "C=CCCC(=S)c1ccc(C(F)(F)F)cc1", "delta_h_relative_to_the_lowest_isomer_listed_kcal_per_mol": 17.5}
{"isomer": "C=C[C@H](S/C=C/C(F)(F)F)c1ccccc1", "delta_h_relative_to_the_lowest_isomer_listed_kcal_per_mol": 22.7}
{"isomer": "C=C(/C=C/SC)c1ccc(C(F)(F)F)cc1", "delta_h_relative_to_the_lowest_isomer_listed_kcal_per_mol": 16.3}
{"isomer": "FC(F)(F)c1ccc(C2=CCC[C@H]2S)cc1", "delta_h_relative_to_the_lowest_isomer_listed_kcal_per_mol": 0.0}
{"isomer": "C=CS[C@H](C=C)c1ccc(C(F)(F)F)cc1", "delta_h_relative_to_the_lowest_isomer_listed_kcal_per_mol": 23.9}

## C14H17F3N2OS

{"isomer": "N#C[C@]1(OC(F)(F)F)CCCCC[C@H]1CNc1ccsc1", "delta_h_relative_to_the_lowest_isomer_listed_kcal_per_mol": 25.4}
{"isomer": "O=C(Nc1cscc1C(F)(F)F)[C@H]1CCC[C@H]2CNC[C@@H]21", "delta_h_relative_to_the_lowest_isomer_listed_kcal_per_mol": 0.0}

## C7H11NO3

{"isomer": "COC(=O)C/C=C\\NC(C)=O", "delta_h_relative_to_the_lowest_isomer_listed_kcal_per_mol": 0.5}
{"isomer": "CC(C)/C=N/C(=O)CC(=O)O", "delta_h_relative_to_the_lowest_isomer_listed_kcal_per_mol": 0.0}
{"isomer": "COCC(=O)/C=C\\CC(N)=O", "delta_h_relative_to_the_lowest_isomer_listed_kcal_per_mol": 21.8}
{"isomer": "C=C[C@H]1CCC[C@H]([N+](=O)[O-])O1", "delta_h_relative_to_the_lowest_isomer_listed_kcal_per_mol": 83.6}
{"isomer": "C=CO[C@H](N)/C=C/C(=O)OC", "delta_h_relative_to_the_lowest_isomer_listed_kcal_per_mol": 36.4}